Vibrations of ON[C@@H]1C[C@@H]2CC[C@H]3CCC[C@H](NCc4cc[nH]c4)N[C@@H]3[C@@H]2C1, C18H30N4O (computed, gas phase, harmonic)

Vibrational wavenumbers, cm⁻¹: 22, 41, 49, 66, 71, 81, 102, 117, 134, 185, 192, 222, 238, 268, 279, 296, 313, 317, 331, 342, 353, 360, 389, 394, 416, 467, 481, 499, 509, 562, 569, 614, 620, 625, 639, 646, 676, 701, 714, 767, 783, 786, 795, 819, 829, 852, 866, 871, 881, 899, 904, 917, 931, 962, 967, 972, 983, 999, 1012, 1021, 1041, 1046, 1064, 1071, 1077, 1085, 1088, 1099, 1108, 1124, 1128, 1142, 1150, 1157, 1159, 1164, 1190, 1198, 1211, 1220, 1238, 1246, 1252, 1266, 1274, 1278, 1282, 1300, 1307, 1311, 1319, 1326, 1336, 1338, 1349, 1355, 1361, 1364, 1372, 1372, 1383, 1388, 1393, 1396, 1405, 1407, 1416, 1428, 1431, 1475, 1480, 1484, 1487, 1488, 1489, 1497, 1498, 1499, 1502, 1513, 1517, 1530, 1617, 2862, 2870, 2958, 2999, 3000, 3004, 3012, 3016, 3025, 3027, 3035, 3037, 3054, 3055, 3058, 3062, 3065, 3066, 3074, 3087, 3100, 3118, 3246, 3258, 3270, 3467, 3531, 3546, 3693, 3842
Zero-point energy: 299.7 kcal/mol
Entropy at 298.15 K (vibrations below 60 cm^-1 counted as 60): 618.8 J/(mol K)
Rotational constants (GHz): 0.331, 0.215, 0.157